## Conformers (calculated, gas phase, atoms numbered as in the SMILES, hydrogens last, ±0.1 kcal/mol)

### FC/C=C/C=C\C=C/c1ccc(Cl)cc1

| conformer | shape | energy above the lowest (kcal/mol) |
| --- | --- | --- |
| 1 | F1-C2-C3-C4 -1°; C3-C4-C5-C6 -179°; C5-C6-C7-C8 -173°; C7-C8-C9-C10 38° | 0.00 |
| 2 | F1-C2-C3-C4 118°; C3-C4-C5-C6 37°; C5-C6-C7-C8 -169°; C7-C8-C9-C10 35° | 2.43 |
| 3 | F1-C2-C3-C4 122°; C3-C4-C5-C6 174°; C5-C6-C7-C8 -49°; C7-C8-C9-C10 147° | 2.57 |
| 4 | F1-C2-C3-C4 1°; C3-C4-C5-C6 47°; C5-C6-C7-C8 -179°; C7-C8-C9-C10 137° | 3.98 |

### FC/C=C/C=C\C=C\c1ccc(Cl)cc1

| conformer | shape | energy above the lowest (kcal/mol) |
| --- | --- | --- |
| 1 | F1-C2-C3-C4 0°; C3-C4-C5-C6 179°; C5-C6-C7-C8 -180°; C7-C8-C9-C10 -178° | 0.00 |
| 2 | F1-C2-C3-C4 118°; C3-C4-C5-C6 42°; C5-C6-C7-C8 -175°; C7-C8-C9-C10 -1° | 2.71 |
| 3 | F1-C2-C3-C4 -120°; C3-C4-C5-C6 -174°; C5-C6-C7-C8 40°; C7-C8-C9-C10 -168° | 3.28 |
| 4 | F1-C2-C3-C4 -123°; C3-C4-C5-C6 173°; C5-C6-C7-C8 -39°; C7-C8-C9-C10 -15° | 3.43 |
| 5 | F1-C2-C3-C4 0°; C3-C4-C5-C6 48°; C5-C6-C7-C8 40°; C7-C8-C9-C10 -176° | 8.10 |

### C[Si](C)(C)OC(=O)[C@@H]1CCC[C@@H](O)C1

| conformer | shape | energy above the lowest (kcal/mol) |
| --- | --- | --- |
| 1 | C1-Si2-O5-C6 -180°; Si2-O5-C6-O7 1°; O5-C6-C8-C9 -68°; C11-C12-O13-H32 -59°; C6 on C8 equatorial; O13 on C12 axial | 0.00 |
| 2 | C1-Si2-O5-C6 62°; Si2-O5-C6-O7 -3°; O5-C6-C8-C9 -53°; C11-C12-O13-H32 -175°; C6 on C8 axial; O13 on C12 equatorial | 0.07 |
| 3 | C1-Si2-O5-C6 62°; Si2-O5-C6-O7 3°; O5-C6-C8-C9 -169°; C11-C12-O13-H32 -179°; C6 on C8 equatorial; O13 on C12 axial | 0.11 |
| 4 | C1-Si2-O5-C6 -63°; Si2-O5-C6-O7 5°; O5-C6-C8-C9 175°; C11-C12-O13-H32 58°; C6 on C8 axial; O13 on C12 equatorial | 0.60 |
| 5 | C1-Si2-O5-C6 -63°; Si2-O5-C6-O7 2°; O5-C6-C8-C9 64°; C11-C12-O13-H32 -180°; C6 on C8 equatorial; O13 on C12 axial | 0.67 |

### CO/C=C(\O)CCC(C)=O

| conformer | shape | energy above the lowest (kcal/mol) |
| --- | --- | --- |
| 1 | C1-O2-C3-C4 144°; C3-C4-O5-H15 0°; C3-C4-C6-C7 114°; C4-C6-C7-C8 -75°; C6-C7-C8-C9 161° | 0.00 |
| 2 | C1-O2-C3-C4 140°; C3-C4-O5-H15 0°; C3-C4-C6-C7 -116°; C4-C6-C7-C8 -180°; C6-C7-C8-C9 177° | 0.12 |
| 3 | C1-O2-C3-C4 -149°; C3-C4-O5-H15 3°; C3-C4-C6-C7 111°; C4-C6-C7-C8 -63°; C6-C7-C8-C9 111° | 0.26 |
| 4 | C1-O2-C3-C4 147°; C3-C4-O5-H15 1°; C3-C4-C6-C7 8°; C4-C6-C7-C8 62°; C6-C7-C8-C9 48° | 0.81 |
| 5 | C1-O2-C3-C4 141°; C3-C4-O5-H15 0°; C3-C4-C6-C7 3°; C4-C6-C7-C8 179°; C6-C7-C8-C9 -178° | 1.46 |